# Computed vibrations (gas phase, harmonic)

## O=C(O)[C@@H]1N[C@H]1CF, C4H6FNO2

Vibrational wavenumbers, cm⁻¹: 64, 100, 131, 205, 294, 375, 455, 489, 611, 656, 766, 840, 884, 936, 1016, 1033, 1070, 1079, 1150, 1167, 1199, 1233, 1287, 1299, 1316, 1392, 1430, 1506, 1521, 1805, 3068, 3126, 3169, 3204, 3494, 3769
Zero-point energy: 67.4 kcal/mol
Entropy at 298.15 K (vibrations below 60 cm^-1 counted as 60): 367.1 J/(mol K)
Rotational constants (GHz): 3.873, 1.194, 1.039

## CS(=O)(=O)C/C=C/C(=O)CC(F)(F)F, C7H9F3O3S

Vibrational wavenumbers, cm⁻¹: 27, 31, 41, 56, 86, 128, 158, 176, 208, 225, 263, 302, 311, 334, 359, 432, 464, 506, 519, 536, 550, 568, 592, 686, 727, 787, 809, 871, 903, 927, 954, 974, 986, 1013, 1084, 1107, 1163, 1179, 1188, 1257, 1262, 1286, 1312, 1329, 1339, 1356, 1373, 1387, 1447, 1462, 1463, 1480, 1693, 1739, 3057, 3062, 3098, 3132, 3162, 3168, 3174, 3177, 3190
Zero-point energy: 102.4 kcal/mol
Entropy at 298.15 K (vibrations below 60 cm^-1 counted as 60): 511.8 J/(mol K)
Rotational constants (GHz): 1.078, 0.313, 0.274

## O=[N+]([O-])/C=C/c1ccncc1, C7H6N2O2

Vibrational wavenumbers, cm⁻¹: 21, 87, 106, 116, 254, 277, 342, 379, 514, 536, 598, 677, 701, 752, 756, 826, 868, 879, 883, 979, 990, 999, 1006, 1008, 1092, 1109, 1211, 1244, 1262, 1288, 1321, 1366, 1386, 1444, 1531, 1588, 1603, 1644, 1702, 3179, 3181, 3190, 3198, 3203, 3259
Zero-point energy: 78.0 kcal/mol
Entropy at 298.15 K (vibrations below 60 cm^-1 counted as 60): 400.7 J/(mol K)
Rotational constants (GHz): 3.937, 0.487, 0.434

## O=[N+]([O-])/C=C\c1ccncc1, C7H6N2O2

Vibrational wavenumbers, cm⁻¹: 26, 35, 114, 178, 229, 320, 382, 421, 483, 546, 616, 666, 682, 753, 782, 804, 820, 869, 882, 967, 974, 985, 1004, 1009, 1093, 1112, 1200, 1230, 1245, 1276, 1364, 1381, 1413, 1444, 1530, 1592, 1602, 1644, 1701, 3166, 3177, 3182, 3196, 3210, 3252
Zero-point energy: 78.0 kcal/mol
Entropy at 298.15 K (vibrations below 60 cm^-1 counted as 60): 397.3 J/(mol K)
Rotational constants (GHz): 2.856, 0.678, 0.594

## C1CSC[C@@H]2NC[C@@H]2C1, C7H13NS

Vibrational wavenumbers, cm⁻¹: 104, 154, 210, 252, 271, 312, 368, 379, 468, 524, 654, 674, 758, 780, 823, 842, 888, 916, 930, 967, 1005, 1019, 1031, 1064, 1087, 1113, 1138, 1157, 1185, 1214, 1228, 1242, 1263, 1277, 1286, 1336, 1340, 1361, 1378, 1388, 1402, 1410, 1463, 1469, 1484, 1498, 1522, 3007, 3017, 3022, 3024, 3035, 3052, 3059, 3069, 3077, 3089, 3097, 3108, 3534
Zero-point energy: 122.7 kcal/mol
Entropy at 298.15 K (vibrations below 60 cm^-1 counted as 60): 373.8 J/(mol K)
Rotational constants (GHz): 2.304, 1.182, 0.866

## C1CSC[C@@H]2NC[C@H]2C1, C7H13NS

Vibrational wavenumbers, cm⁻¹: 71, 149, 186, 256, 287, 321, 331, 387, 465, 500, 646, 657, 748, 800, 819, 846, 894, 910, 932, 980, 1005, 1013, 1050, 1063, 1080, 1126, 1145, 1149, 1170, 1205, 1233, 1249, 1264, 1283, 1297, 1321, 1325, 1363, 1380, 1388, 1396, 1427, 1466, 1484, 1494, 1497, 1523, 2991, 3009, 3014, 3027, 3052, 3055, 3057, 3070, 3080, 3099, 3103, 3114, 3524
Zero-point energy: 122.6 kcal/mol
Entropy at 298.15 K (vibrations below 60 cm^-1 counted as 60): 378.5 J/(mol K)
Rotational constants (GHz): 2.120, 1.247, 0.859